Bond dissociation enthalpies (computed, gas phase, 298.15 K, ±0.6 kcal/mol):

C#CCNc1cccc(C(C)(C)C)c1

| bond | radicals formed | bond dissociation enthalpy (kcal/mol) |
| --- | --- | --- |
| C-H | [C]#CCNc1cccc(C(C)(C)C)c1 + [H] | 132.4 |
| C-C | [C]#C + [CH2]Nc1cccc(C(C)(C)C)c1 | 114.3 |
| C-H | C#CCNc1[c]ccc(C(C)(C)C)c1 + [H] | 113.1 |
| C-H | C#CCNc1cc[c]c(C(C)(C)C)c1 + [H] | 112.3 |
| C-H | C#CCNc1c[c]cc(C(C)(C)C)c1 + [H] | 112.2 |
| C-H | C#CCNc1[c]c(C(C)(C)C)ccc1 + [H] | 111.1 |
| C-H | C#CCNc1cccc(C([CH2])(C)C)c1 + [H] | 102.4 |
| C-N | C#CC[NH] + CC(C)(C)c1c[c]ccc1 | 100.8 |
| C-C | C#CCNc1c[c]ccc1 + C[C](C)C | 98.3 |
| N-H | C#CC[N]c1cccc(C(C)(C)C)c1 + [H] | 88.7 |
| C-H | C#C[CH]Nc1cccc(C(C)(C)C)c1 + [H] | 80.1 |
| C-C | C#CCNc1cccc([C](C)C)c1 + [CH3] | 76.0 |
| C-N | C#C[CH2] + CC(C)(C)c1cccc([NH])c1 | 59.9 |

C#CCNc1cccc(C(C)=O)c1

| bond | radicals formed | bond dissociation enthalpy (kcal/mol) |
| --- | --- | --- |
| C-H | [C]#CCNc1cccc(C(C)=O)c1 + [H] | 132.8 |
| C-C | [C]#C + [CH2]Nc1cccc(C(C)=O)c1 | 114.1 |
| C-H | C#CCNc1cc[c]c(C(C)=O)c1 + [H] | 112.9 |
| C-H | C#CCNc1[c]ccc(C(C)=O)c1 + [H] | 112.7 |
| C-H | C#CCNc1c[c]cc(C(C)=O)c1 + [H] | 112.7 |
| C-H | C#CCNc1[c]c(C(C)=O)ccc1 + [H] | 111.9 |
| C-N | C#CC[NH] + CC(=O)c1c[c]ccc1 | 101.3 |
| C-C | C#CCNc1c[c]ccc1 + C[C]=O | 98.1 |
| C-H | C#CCNc1cccc(C([CH2])=O)c1 + [H] | 96.6 |
| N-H | C#CC[N]c1cccc(C(C)=O)c1 + [H] | 89.8 |
| C-C | C#CCNc1cccc([C]=O)c1 + [CH3] | 84.9 |
| C-H | C#C[CH]Nc1cccc(C(C)=O)c1 + [H] | 80.2 |
| C-N | C#C[CH2] + CC(=O)c1cccc([NH])c1 | 60.8 |

C#CCNc1cccc(C2CC2)c1

| bond | radicals formed | bond dissociation enthalpy (kcal/mol) |
| --- | --- | --- |
| C-H | [C]#CCNc1cccc(C2CC2)c1 + [H] | 132.5 |
| C-C | [C]#C + [CH2]Nc1cccc(C2CC2)c1 | 113.9 |
| C-H | C#CCNc1cc[c]c(C2CC2)c1 + [H] | 113.0 |
| C-H | C#CCNc1[c]ccc(C2CC2)c1 + [H] | 112.9 |
| C-C | C#CCNc1c[c]ccc1 + [CH]1CC1 | 112.3 |
| C-H | C#CCNc1c[c]cc(C2CC2)c1 + [H] | 112.3 |
| C-H | C#CCNc1[c]c(C2CC2)ccc1 + [H] | 111.6 |
| C-H | C#CCNc1cccc(C2[CH]C2)c1 + [H] | 108.2 |
| C-N | C#CC[NH] + [c]1cccc(C2CC2)c1 | 100.5 |
| C-H | C#CCNc1cccc([C]2CC2)c1 + [H] | 97.5 |
| N-H | C#CC[N]c1cccc(C2CC2)c1 + [H] | 89.0 |
| C-H | C#C[CH]Nc1cccc(C2CC2)c1 + [H] | 79.7 |
| C-N | C#C[CH2] + [NH]c1cccc(C2CC2)c1 | 59.8 |